## Conformers, calculated (isolated molecules, atoms numbered as in the SMILES, hydrogens last, from a machine-learned potential, ±0.1 kcal/mol)

### CP(C)[C@H]1NCC[C@H]1Sc1nnc(Br)c(CS(N)(=O)=O)n1

conformer	shape	ΔE (kcal/mol)
1	C1-P2-C4-N5 57°; C7-C8-S9-C10 -169°; C8-S9-C10-N11 36°; C13-C15-C16-S17 -90°; C15-C16-S17-N18 -61°	0.00
2	C1-P2-C4-N5 63°; C7-C8-S9-C10 -162°; C8-S9-C10-N11 -172°; C13-C15-C16-S17 108°; C15-C16-S17-N18 -41°	0.06
3	C1-P2-C4-N5 77°; C7-C8-S9-C10 -71°; C8-S9-C10-N11 173°; C13-C15-C16-S17 -98°; C15-C16-S17-N18 58°	3.72
4	C1-P2-C4-N5 67°; C7-C8-S9-C10 -167°; C8-S9-C10-N11 -151°; C13-C15-C16-S17 -90°; C15-C16-S17-N18 -68°	5.14
5	C1-P2-C4-N5 -39°; C7-C8-S9-C10 -163°; C8-S9-C10-N11 -172°; C13-C15-C16-S17 -101°; C15-C16-S17-N18 174°	5.85

### CP(C)[C@H]1NCC[C@@H]1Sc1nnc(Br)c(CS(N)(=O)=O)n1

conformer	shape	ΔE (kcal/mol)
1	C1-P2-C4-N5 71°; C7-C8-S9-C10 -64°; C8-S9-C10-N11 170°; C13-C15-C16-S17 -102°; C15-C16-S17-N18 54°	0.00
2	C1-P2-C4-N5 69°; C7-C8-S9-C10 175°; C8-S9-C10-N11 -5°; C13-C15-C16-S17 -90°; C15-C16-S17-N18 -70°	0.12
3	C1-P2-C4-N5 -173°; C7-C8-S9-C10 78°; C8-S9-C10-N11 -178°; C13-C15-C16-S17 -178°; C15-C16-S17-N18 178°	1.94
4	C1-P2-C4-N5 -173°; C7-C8-S9-C10 178°; C8-S9-C10-N11 -4°; C13-C15-C16-S17 102°; C15-C16-S17-N18 70°	2.26
5	C1-P2-C4-N5 64°; C7-C8-S9-C10 174°; C8-S9-C10-N11 -5°; C13-C15-C16-S17 -96°; C15-C16-S17-N18 54°	2.70

### COC(=O)C(=N)C[S@](C)=O

conformer	shape	ΔE (kcal/mol)
1	C1-O2-C3-O4 7°; O2-C3-C5-N6 -168°; C3-C5-C7-S8 79°; C5-C7-S8-C9 73°	0.00
2	C1-O2-C3-O4 -3°; O2-C3-C5-N6 20°; C3-C5-C7-S8 83°; C5-C7-S8-C9 75°	0.76
3	C1-O2-C3-O4 -1°; O2-C3-C5-N6 180°; C3-C5-C7-S8 -81°; C5-C7-S8-C9 -80°	0.96
4	C1-O2-C3-O4 1°; O2-C3-C5-N6 0°; C3-C5-C7-S8 -84°; C5-C7-S8-C9 -78°	1.86
5	C1-O2-C3-O4 0°; O2-C3-C5-N6 179°; C3-C5-C7-S8 -166°; C5-C7-S8-C9 -76°	1.88

19
COC(=O)C(=N)C[S@](C)=O conformer 1, 0.00 kcal/mol
C 0.617 -2.874 1.182
O 0.770 -1.470 0.930
C -0.321 -0.748 1.169
O -1.333 -1.166 1.668
C -0.147 0.703 0.776
N -1.006 1.566 1.142
C 0.996 1.087 -0.104
S 0.590 0.677 -1.844
C -0.606 1.987 -2.097
O -0.175 -0.594 -1.815
H 0.335 -3.041 2.218
H -0.150 -3.275 0.525
H 1.581 -3.316 0.964
H -1.728 1.091 1.690
H 1.894 0.520 0.127
H 1.186 2.156 -0.048
H -0.092 2.947 -2.091
H -1.365 1.948 -1.318
H -1.046 1.802 -3.074

19
COC(=O)C(=N)C[S@](C)=O conformer 2, 0.76 kcal/mol
C -1.050 2.970 -1.036
O -0.946 1.850 -0.146
C -0.868 0.670 -0.761
O -0.933 0.507 -1.951
C -0.742 -0.469 0.222
N -1.070 -0.389 1.449
C -0.173 -1.728 -0.342
S 1.655 -1.583 -0.336
C 1.879 -1.843 1.424
O 1.956 -0.152 -0.591
H -1.965 2.902 -1.619
H -0.195 2.985 -1.706
H -1.061 3.846 -0.400
H -1.390 0.557 1.657
H -0.452 -2.593 0.254
H -0.456 -1.853 -1.384
H 2.929 -1.643 1.622
H 1.242 -1.157 1.980
H 1.641 -2.878 1.664

19
COC(=O)C(=N)C[S@](C)=O conformer 3, 0.96 kcal/mol
C -0.429 -0.402 3.198
O -0.048 0.045 1.887
C 0.669 -0.831 1.188
O 1.017 -1.913 1.585
C 1.009 -0.317 -0.198
N 1.692 -1.045 -0.985
C 0.485 1.012 -0.634
S -1.251 0.869 -1.192
C -0.865 0.238 -2.826
O -1.740 2.254 -1.372
H -1.035 -1.300 3.120
H 0.457 -0.615 3.789
H -0.997 0.413 3.627
H 1.928 -1.916 -0.503
H 1.076 1.414 -1.453
H 0.431 1.720 0.189
H -0.239 -0.649 -2.739
H -0.350 1.027 -3.371
H -1.809 -0.001 -3.309

19
COC(=O)C(=N)C[S@](C)=O conformer 4, 1.86 kcal/mol
C 2.189 -2.713 0.702
O 1.723 -1.604 -0.082
C 1.029 -0.697 0.608
O 0.803 -0.760 1.789
C 0.543 0.436 -0.270
N 0.775 0.503 -1.520
C -0.286 1.469 0.419
S -2.038 0.948 0.508
C -2.441 1.368 -1.189
O -2.718 1.943 1.365
H 2.834 -2.360 1.501
H 1.343 -3.244 1.129
H 2.735 -3.346 0.013
H 1.337 -0.296 -1.811
H -0.244 2.421 -0.105
H -0.001 1.578 1.462
H -1.755 0.862 -1.866
H -3.464 1.045 -1.364
H -2.363 2.449 -1.291

### C#C[C@]1(OC)C[C@H](C)[C@](Br)(B(O)O)N1

conformer	shape	ΔE (kcal/mol)
1	C2-C3-O4-C5 62°; C7-C9-B11-O12 -135°; C9-B11-O12-H25 -176°; C9-B11-O13-H26 18°	0.00
2	C2-C3-O4-C5 -179°; C7-C9-B11-O12 4°; C9-B11-O12-H25 37°; C9-B11-O13-H26 -178°	0.51
3	C2-C3-O4-C5 -58°; C7-C9-B11-O12 -95°; C9-B11-O12-H25 -2°; C9-B11-O13-H26 12°	1.38
4	C2-C3-O4-C5 57°; C7-C9-B11-O12 -95°; C9-B11-O12-H25 0°; C9-B11-O13-H26 12°	1.47
5	C2-C3-O4-C5 60°; C7-C9-B11-O12 -178°; C9-B11-O12-H25 -29°; C9-B11-O13-H26 176°	2.44